Tautomers (computed, isolated molecules, 298.15 K, from a machine-learned potential, ±0.4 kcal/mol):

tautomer A: tautomer B, ΔH (A to B) (kcal/mol), ΔG (A to B) (kcal/mol)
CCc1nc(F)nn1C: CC=C1N=C(F)NN1C, 33.5, 33.7
CCc1nc(F)nn1C: CC=C1NC(F)=NN1C, 31.0, 30.7